Computed geometry and vibrations of O=C(O)C/C=C\C=C/C(F)(F)F, C7H7F3O2 (isolated molecules, Å, at the energy minimum)

Harmonic vibrations (cm^-1): 19, 28, 39, 51, 98, 157, 197, 255, 301, 369, 443, 480, 486, 517, 547, 592, 608, 651, 665, 726, 758, 796, 842, 907, 956, 983, 1004, 1016, 1104, 1160, 1176, 1192, 1233, 1250, 1294, 1297, 1303, 1394, 1423, 1453, 1483, 1658, 1709, 1824, 3034, 3121, 3182, 3186, 3204, 3222, 3769
Zero-point energy: 84.6 kcal/mol
Entropy at 298.15 K (vibrations below 60 cm^-1 counted as 60): 461.0 J/(mol K)
Rotational constants (GHz): 2.940, 0.292, 0.283

19
C7H7F3O2
O 3.202 1.789 -0.715
C 2.975 0.638 -0.973
O 3.947 -0.267 -1.202
C 1.611 0.011 -1.115
C 0.521 0.917 -0.643
C -0.581 0.554 0.031
C -0.894 -0.804 0.444
C -2.015 -1.194 1.066
C -3.137 -0.272 1.422
F -2.755 0.716 2.245
F -4.116 -0.942 2.040
F -3.680 0.318 0.347
H 4.785 0.207 -1.122
H 1.626 -0.952 -0.611
H 1.490 -0.207 -2.181
H 0.650 1.962 -0.891
H -1.291 1.327 0.287
H -0.166 -1.575 0.232
H -2.172 -2.225 1.341